**Conformers of CC(=O)N[C@H]1CCSC[C@H]1O (calculated, isolated molecules, atoms numbered as in the SMILES, hydrogens last, ±0.4 kJ/mol)**

| conformer | shape | relative energy (kJ/mol) |
| --- | --- | --- |
| 1 | C1-C2-N4-C5 -177°; C2-N4-C5-C6 81°; C9-C10-O11-H24 41°; N4 on C5 equatorial; O11 on C10 axial | 0.00 |
| 2 | C1-C2-N4-C5 10°; C2-N4-C5-C6 86°; C9-C10-O11-H24 40°; N4 on C5 equatorial; O11 on C10 axial | 17.46 |
| 3 | C1-C2-N4-C5 174°; C2-N4-C5-C6 -59°; C9-C10-O11-H24 149°; N4 on C5 equatorial; O11 on C10 axial; hydrogen bond O11-H···O3 1.79 Å | 19.89 |
| 4 | C1-C2-N4-C5 179°; C2-N4-C5-C6 76°; C9-C10-O11-H24 26° | 22.15 |
| 5 | C1-C2-N4-C5 173°; C2-N4-C5-C6 157°; C9-C10-O11-H24 168°; hydrogen bond O11-H···O3 2.07 Å | 28.27 |